Conformers, computed (isolated molecules, atoms numbered as in the SMILES, hydrogens last, from a machine-learned potential, ±0.1 kcal/mol):

COC(=O)c1nn(C(F)(F)F)c([C@@H](F)OC)c1OC:

| conformer | shape | energy above the lowest (kcal/mol) |
| --- | --- | --- |
| 1 | C1-O2-C3-O4 -1°; O2-C3-C5-N6 -16°; N6-N7-C8-F9 31°; N7-C12-C13-F14 -177°; C12-C13-O15-C16 168° | 0.00 |
| 2 | C1-O2-C3-O4 -1°; O2-C3-C5-N6 179°; N6-N7-C8-F9 -28°; N7-C12-C13-F14 -73°; C12-C13-O15-C16 172° | 0.16 |
| 3 | C1-O2-C3-O4 1°; O2-C3-C5-N6 -175°; N6-N7-C8-F9 30°; N7-C12-C13-F14 -48°; C12-C13-O15-C16 171° | 0.66 |
| 4 | C1-O2-C3-O4 -1°; O2-C3-C5-N6 166°; N6-N7-C8-F9 151°; N7-C12-C13-F14 179°; C12-C13-O15-C16 168° | 1.10 |
| 5 | C1-O2-C3-O4 1°; O2-C3-C5-N6 -159°; N6-N7-C8-F9 17°; N7-C12-C13-F14 86°; C12-C13-O15-C16 173° | 1.92 |

COC(=O)O[C@@H]1C[C@@H]2[C@H](C[C@H]2S)[C@@H]1F:

| conformer | shape | energy above the lowest (kcal/mol) |
| --- | --- | --- |
| 1 | C1-O2-C3-O4 -1°; O2-C3-O5-C6 -177°; C3-O5-C6-C7 -174°; C10-C11-S12-H26 55° | 0.00 |
| 2 | C1-O2-C3-O4 -1°; O2-C3-O5-C6 -177°; C3-O5-C6-C7 -174°; C10-C11-S12-H26 -76° | 0.66 |
| 3 | C1-O2-C3-O4 -1°; O2-C3-O5-C6 -177°; C3-O5-C6-C7 -173°; C10-C11-S12-H26 -178° | 0.72 |
| 4 | C1-O2-C3-O4 0°; O2-C3-O5-C6 178°; C3-O5-C6-C7 -77°; C10-C11-S12-H26 56° | 1.42 |
| 5 | C1-O2-C3-O4 0°; O2-C3-O5-C6 178°; C3-O5-C6-C7 -76°; C10-C11-S12-H26 -178° | 2.11 |